Reaction enthalpies from bond strengths (calculated, isolated molecules, 298.15 K, bond dissociation enthalpies in kcal/mol, ±0.5 kcal/mol)

C#CCNS(C)(=O)=O + OO (hydrogen peroxide) → CS(=O)(=O)O + C#CCNO
Broken: S-N in C#CCNS(C)(=O)=O 74.9, O-O in OO (hydrogen peroxide) 50.1
Formed: S-O in CS(=O)(=O)O 90.4, N-O in C#CCNO 63.3
ΔH = 125.0 - 153.7 = -28.7 kcal/mol

C#CCS(=O)(=O)NC + CCl (chloromethane) → CNS(C)(=O)=O + C#CCCl (chloromethylacetylene)
Broken: S-C in C#CCS(=O)(=O)NC 60.9, C-Cl in CCl (chloromethane) 83.6
Formed: S-C in CNS(C)(=O)=O 74.1, C-Cl in C#CCCl (chloromethylacetylene) 69.6
ΔH = 144.5 - 143.7 = 0.8 kcal/mol

C#CCS(=O)(=O)NCBr + ClCl (chlorine) → Cl (hydrogen chloride) + C#CC(Cl)S(=O)(=O)NCBr
Broken: H-C in C#CCS(=O)(=O)NCBr 91.5, Cl-Cl in ClCl (chlorine) 57.8
Formed: H-Cl in Cl (hydrogen chloride) 103.0, C-Cl in C#CC(Cl)S(=O)(=O)NCBr 67.5
ΔH = 149.3 - 170.5 = -21.2 kcal/mol